Molecules in contact (computed, isolated molecules, best geometry found, against the relaxed molecules far apart, machine-learned potential, ±0.004 eV)

pair: binding energy (eV) | closest contact
FC(F)F with Oc1ccccc1: 0.182 | H···C 2.75 Å
C#CCN(C)C with Clc1ccccc1: 0.167 | H···C 2.89 Å
C=CC=C=CC with C=O: 0.158 | H···O 2.57 Å
[C-]#[N+]CCCl with C: 0.075 | H···H 2.55 Å
CCC=S with Cl: 0.243 | S···H 2.31 Å
CC#N with Fc1ccccc1: 0.169 | H···C 2.89 Å
Cn1cccc1 with C1CO1: 0.239 | H···O 2.45 Å
BCC(C)(C)C with C#C: 0.061 | H···H 2.32 Å
CCCO[SiH3] with CN(C)C: 0.297 | Si···N 2.36 Å
CC=C=CF with CF: 0.125 | H···F 2.69 Å
CN(C=O)CBr with CNC: 0.219 | O···H 2.19 Å
O=CC/C=C/S with CSC: 0.201 | O···H 2.51 Å

18
FC(F)F and Oc1ccccc1, binding energy 0.182 eV
F 0.511 -3.015 0.019
C 0.104 -2.184 0.976
F -0.677 -2.866 1.814
F 1.177 -1.774 1.654
H -0.430 -1.339 0.553
O 2.430 0.744 -0.519
C 1.072 0.813 -0.453
C 0.401 1.321 0.656
C -0.990 1.355 0.663
C -1.713 0.887 -0.429
C -1.030 0.383 -1.534
C 0.358 0.342 -1.551
H 2.802 1.024 0.320
H 0.962 1.678 1.510
H -1.506 1.748 1.527
H -2.792 0.918 -0.421
H -1.581 0.016 -2.388
H 0.900 -0.053 -2.397

18
C=CC=C=CC and C=O, binding energy 0.158 eV
C -0.421 -3.131 -0.006
C -0.460 -1.833 0.314
C -0.454 -0.762 -0.675
C -0.422 0.517 -0.359
C -0.355 1.780 -0.035
C -1.548 2.668 0.180
H -0.394 -3.451 -1.039
H -0.421 -3.897 0.755
H -0.491 -1.532 1.355
H -0.465 -1.048 -1.722
H 0.633 2.216 0.083
H -2.475 2.117 0.047
H -1.533 3.499 -0.525
H -1.532 3.090 1.184
C 2.581 -0.069 0.111
O 2.936 1.084 0.112
H 2.163 -0.549 1.008
H 2.659 -0.699 -0.787